Geometry (calculated, isolated molecules, Å, at the energy minimum)

39
C17H18O2S2
H -0.7114 0.1996 -5.3386
C 2.6286 -0.0666 -0.1025
S -1.2287 0.1657 -3.0350
C -0.6479 -0.5405 -4.5462
H 3.0928 -2.6987 3.7080
C 0.4548 -2.6669 1.5837
H -2.2871 1.6834 -0.9134
S 2.3932 1.6228 0.5673
C 2.1615 -1.1235 0.8487
O -2.5290 0.7210 -3.2836
C 0.1254 1.3449 2.0733
C -0.0764 1.4734 -2.8006
C -1.2453 1.2376 2.2673
C -2.1304 1.3507 1.1962
H -1.3176 -1.3722 -4.7527
C -1.6102 1.5815 -0.0743
H 1.0774 2.7453 -1.6573
H 3.9015 -1.0077 2.1007
C 2.4806 -2.4252 2.8600
O -1.0696 -0.8178 -2.0028
H 0.8103 1.2218 2.9005
C 0.2939 1.9966 -1.6256
C 0.9156 -1.7221 0.6705
H -3.8449 0.5709 2.2260
H -4.0403 2.2208 1.6457
H 0.3005 -1.4442 -0.1765
H -0.5150 -3.1216 1.4367
H 3.7008 -0.1332 -0.2863
H -4.1080 0.8796 0.5064
C 0.6408 1.5786 0.8012
C 2.9388 -1.4806 1.9516
C -0.2361 1.6961 -0.2893
C 1.2337 -3.0197 2.6786
H 0.3689 -0.8971 -4.4084
H 2.1047 -0.1374 -1.0549
H 0.3425 1.8456 -3.7263
C -3.6143 1.2463 1.4040
H -1.6297 1.0459 3.2608
H 0.8758 -3.7532 3.3872
SMILES: Cc1ccc(SCc2ccccc2)c(/C=C\S(C)(=O)=O)c1

34
C12H14F2NO4P
H 0.0511 -3.1114 0.1883
C 0.8274 2.4501 -2.5204
H 0.6852 3.6588 0.6556
H 0.7680 0.3627 -3.0052
H -2.9712 -1.2183 2.0702
C 0.6096 -0.8417 -0.6318
C 0.7110 1.5983 0.1178
H -1.4681 -0.4240 2.5815
O -0.1446 1.7404 2.2439
O -0.3203 -1.0630 0.3281
H -2.4009 -1.4061 3.7286
H 1.5270 2.2596 -4.5420
H 0.8224 4.4325 -1.6997
P -1.1830 -2.8462 2.2363
H 0.3169 -2.5841 4.0934
H -2.2277 -3.7705 -0.4288
H 1.2124 3.9220 -4.0354
O 1.5793 0.4615 1.9152
N 0.7075 1.2269 1.5337
H 0.8666 -1.5818 2.7361
C 0.7944 3.3739 -1.4809
C -1.9585 -2.7009 -0.3821
C 0.4466 -2.5471 3.0119
C 0.8669 2.8940 -3.9537
C 0.7226 2.9524 -0.1602
C 0.7810 1.0908 -2.2077
F 0.2797 -1.4876 -1.7806
C 0.7297 0.6414 -0.8948
F 1.8048 -1.3856 -0.2799
H 1.1347 -3.3429 2.7292
C -0.7466 -2.4189 0.4723
C -2.0812 -1.3166 2.6911
H -0.1274 2.8374 -4.3975
O -2.6152 -1.8562 -0.9327
SMILES: Cc1ccc([N+](=O)[O-])c(C(F)(F)O[C@H](C=O)P(C)C)c1

41
C15H24OSi
H -2.3318 -2.0609 3.7460
H -2.3981 1.3721 -3.9693
C 1.6205 0.9276 0.9369
H 3.2035 2.3788 0.2118
H -2.7591 -3.4600 2.7699
C -2.5333 0.8094 -3.0438
H 0.2493 0.0147 -4.3920
C -2.4249 -0.8413 -0.3224
H 3.7748 1.7049 3.0246
H 2.0405 -2.0825 -0.0833
C -0.0716 2.2034 -1.9912
C -0.3946 -1.5082 1.4121
H -3.0309 -0.1272 -3.2978
H 1.4601 0.0051 -0.9696
H 0.4156 -1.7735 2.0796
Si -0.8657 0.5269 -2.2464
H 0.9613 2.1379 -1.6501
C -1.9824 -2.7181 2.9487
C -2.7050 -1.5855 0.8164
C 2.8968 1.8416 2.3980
H -3.2412 -0.6038 -0.9918
C 3.0363 1.5431 0.8891
H -3.7204 -1.9072 1.0118
H -1.0921 -3.2309 3.3078
H 1.1819 -0.6660 -3.0629
H -0.0748 2.7543 -2.9340
C 0.1696 -0.4922 -3.4284
C -1.1266 -0.4070 -0.6310
H 2.4876 2.8366 2.5672
C 1.3183 -0.2845 0.0761
H -3.2006 1.3853 -2.4014
O 2.2693 -1.2918 0.4094
C -0.1060 -0.7543 0.2740
H 0.8704 1.6924 0.7289
H 3.7790 0.7680 0.7083
C -1.6881 -1.9321 1.7027
H 2.2175 -0.2124 2.6960
C 1.7924 0.7628 2.4646
H 0.9263 0.9468 3.0963
H -0.6290 2.7922 -1.2607
H -0.2948 -1.4644 -3.6001
SMILES: Cc1ccc([Si](C)(C)C)c([C@H](O)C2CCC2)c1

42
C19H19N3O
C 3.0326 1.8112 -3.1136
C 0.3308 -0.9508 -1.4472
O -1.1625 -2.6710 0.4397
H -0.5362 -2.9002 -1.6421
H 3.4918 2.5681 -3.7473
N -0.1384 -0.7038 -0.1457
C -1.2161 -0.8487 1.9801
C 1.3797 1.3582 -1.3031
H -2.0833 1.2273 -0.1230
H 1.7209 -1.4769 -5.0063
C -0.4399 -2.8935 3.2622
H 3.8227 1.3512 -2.5041
C 0.5576 -2.3088 -3.4053
C -1.7746 0.4466 1.9756
C -2.1076 1.0565 3.2031
H 0.3459 -3.2258 -3.9369
C 0.0520 -2.1380 -2.1209
H -1.1749 -3.6357 2.9567
H -2.1456 0.9001 5.3621
H 2.0560 1.1605 -0.4642
C -2.1533 1.3704 0.9410
C 1.9881 2.4279 -2.2048
H 0.4569 1.7561 -0.8704
H 0.0854 0.1949 0.2438
C -0.8541 -1.5208 0.6914
H -1.1759 -1.3658 5.3267
H -2.9891 2.9411 3.6020
H 2.4274 3.2209 -1.6003
N -2.6452 2.2900 2.9233
C -2.6758 2.4700 1.5623
H -3.0782 3.3733 1.1386
C 1.3297 -1.3333 -4.0073
C -1.3551 -0.8490 4.3935
C -1.8964 0.4232 4.4243
N 2.3690 0.8424 -3.9651
H -0.1198 -3.1141 4.2789
C -1.0174 -1.5050 3.1929
H 2.9568 0.4625 -4.6889
H 0.4147 -3.0081 2.5979
C 1.6095 -0.1432 -3.3275
C 1.0997 0.0684 -2.0420
H 1.2122 2.8715 -2.8300
SMILES: Cc1ccc2[nH]ccc2c1C(=O)Nc1cccc2c1CCCN2

29
C13H15N
C 4.5266 0.0433 0.2716
H -4.0840 -1.4654 0.8497
H -2.5099 -1.1794 -1.8678
H -2.8118 1.7249 -0.2987
H -1.0819 -2.0478 -1.3106
C 2.2483 -1.0274 0.4594
C 0.1942 0.2168 0.1073
C 0.8802 -0.9892 0.4072
H 2.9334 2.2166 -0.2652
H 4.9814 1.0167 0.1033
C 3.0294 0.1299 0.2140
H -1.6776 -1.4801 1.0495
H -4.0628 -0.0573 -0.1996
C -0.8844 2.6589 -0.4659
H 4.8576 -0.3266 1.2424
C -2.0919 -1.7475 -1.0359
C 2.3841 1.3047 -0.0732
C -1.2271 0.3241 0.0418
H -1.3092 3.6298 -0.6922
N 0.4249 2.5952 -0.4205
H 0.3196 -1.8921 0.6015
H 4.9036 -0.6452 -0.4853
H 2.7485 -1.9583 0.6942
C -2.1046 -0.8913 0.2342
H -3.5774 0.0999 1.4922
C -3.5390 -0.5507 0.6194
C 0.9708 1.3788 -0.1320
C -1.7456 1.5637 -0.2428
H -2.6953 -2.6449 -0.8981
SMILES: Cc1ccc2c(C(C)C)ccnc2c1